# Computed reaction thermochemistry (gas phase, 298.15 K, ±0.019 to 0.04 eV)

{"reaction": "NCN1CCN(O)CC1 + chlorine (ClCl) = NCN1CCN(O)CC1Cl + hydrogen chloride (Cl)", "heat_of_reaction_ev": -1.486}
{"reaction": "NCN1CCN(O)CC1 + chlorine (ClCl) = NC(Cl)N1CCN(O)CC1 + hydrogen chloride (Cl)", "heat_of_reaction_ev": -1.602}
{"reaction": "CCC(=O)OCC#N + water (O) = CCC(=O)OCC(N)=O", "heat_of_reaction_ev": -0.956}
{"reaction": "CCC(=O)OCC#N + water (O) = propionic acid (CCC(=O)O) + N#CCO", "heat_of_reaction_ev": 0.103}
{"reaction": "CCC(=O)OCC#N + methane (C) = ethane (CC) + CC(=O)OCC#N", "heat_of_reaction_ev": 0.125}
{"reaction": "CCC(=O)OCC#N + chlorine (ClCl) = CCC(=O)OC(Cl)C#N + hydrogen chloride (Cl)", "heat_of_reaction_ev": -1.062}
{"reaction": "CCC(=O)OCC#N + methane (C) = propane (CCC) + N#CCOC=O", "heat_of_reaction_ev": 0.478}
{"reaction": "CCC(=O)OCC#N + chlorine (ClCl) = CC(Cl)C(=O)OCC#N + hydrogen chloride (Cl)", "heat_of_reaction_ev": -1.110}
{"reaction": "Cc1ccc(C(=O)O)c([N+](=O)[O-])c1 + methylamine (CN) = CNC(=O)c1ccc(C)cc1[N+](=O)[O-] + water (O)", "heat_of_reaction_ev": -0.333}
{"reaction": "Cc1ccc(C(=O)O)c([N+](=O)[O-])c1 = Cc1cccc([N+](=O)[O-])c1 + carbon dioxide (O=C=O)", "heat_of_reaction_ev": -0.504}
{"reaction": "Cc1ccc(C(=O)O)c([N+](=O)[O-])c1 + 3 hydrogen ([H][H]) = Cc1ccc(C(=O)O)c(N)c1 + 2 water (O)", "heat_of_reaction_ev": -5.241}
{"reaction": "Cc1ccc(C(=O)O)c([N+](=O)[O-])c1 + methanol (CO) = COC(=O)c1ccc(C)cc1[N+](=O)[O-] + water (O)", "heat_of_reaction_ev": -0.258}
{"reaction": "Cc1ccc(C(=O)O)c([N+](=O)[O-])c1 + methane (C) = Cc1ccc(C)c([N+](=O)[O-])c1 + formic acid (O=CO)", "heat_of_reaction_ev": 0.182}
{"reaction": "Cc1ccc(C(=O)O)c([N+](=O)[O-])c1 + nitric acid (O[N+](=O)[O-]) = Cc1ccc(C(=O)O)c([N+](=O)[O-])c1[N+](=O)[O-] + water (O)", "heat_of_reaction_ev": -0.887}
{"reaction": "Cc1ccc(C(=O)O)c([N+](=O)[O-])c1 + chlorine (ClCl) = Cc1ccc(C(=O)O)c([N+](=O)[O-])c1Cl + hydrogen chloride (Cl)", "heat_of_reaction_ev": -1.118}
{"reaction": "Cc1ccc(C(=O)O)c([N+](=O)[O-])c1 + chlorine (ClCl) = Cc1cc([N+](=O)[O-])c(C(=O)O)cc1Cl + hydrogen chloride (Cl)", "heat_of_reaction_ev": -1.246}
{"reaction": "CS(=O)(=O)C1CC(=O)N([N+](=O)[O-])C1 + chlorine (ClCl) = O=C1CC(S(=O)(=O)CCl)CN1[N+](=O)[O-] + hydrogen chloride (Cl)", "heat_of_reaction_ev": -0.972}
{"reaction": "CS(=O)(=O)C1CC(=O)N([N+](=O)[O-])C1 + chlorine (ClCl) = CS(=O)(=O)C1CC(=O)N([N+](=O)[O-])C1Cl + hydrogen chloride (Cl)", "heat_of_reaction_ev": -1.198}
{"reaction": "CCC1CC=CCC1 + chlorine (ClCl) = CCC1CC=CCC1Cl + hydrogen chloride (Cl)", "heat_of_reaction_ev": -1.382}
{"reaction": "CCC1CC=CCC1 + water (O) = CCC1CCC(O)CC1", "heat_of_reaction_ev": -0.453}
{"reaction": "CCC1CC=CCC1 + chlorine (ClCl) = CCC1CCC=CC1Cl + hydrogen chloride (Cl)", "heat_of_reaction_ev": -1.366}
{"reaction": "CCC1CC=CCC1 + methane (C) = ethane (CC) + CC1CC=CCC1", "heat_of_reaction_ev": 0.095}
{"reaction": "CCC1CC=CCC1 + water (O) = CCC1CCCC(O)C1", "heat_of_reaction_ev": -0.453}
{"reaction": "CCC1CC=CCC1 + hydrogen chloride (Cl) = CCC1CCC(Cl)CC1", "heat_of_reaction_ev": -0.714}
{"reaction": "CCC1CC=CCC1 + hydrogen bromide (Br) = CCC1CCC(Br)CC1", "heat_of_reaction_ev": -0.796}
{"reaction": "CCC1CC=CCC1 + hydrogen ([H][H]) = ethylcyclohexane (CCC1CCCCC1)", "heat_of_reaction_ev": -1.214}
{"reaction": "C=Cc1ccnc(C(C)=O)c1 + nitric acid (O[N+](=O)[O-]) = C=Cc1cc(C(C)=O)nc([N+](=O)[O-])c1 + water (O)", "heat_of_reaction_ev": -1.230}
{"reaction": "C=Cc1ccnc(C(C)=O)c1 + methylamine (CN) = C=Cc1ccnc(C(C)=NC)c1 + water (O)", "heat_of_reaction_ev": -0.050}
{"reaction": "C=Cc1ccnc(C(C)=O)c1 + hydrogen bromide (Br) = CC(=O)c1cc(C(C)Br)ccn1", "heat_of_reaction_ev": -0.689}
{"reaction": "C=Cc1ccnc(C(C)=O)c1 + hydrogen ([H][H]) = C=Cc1ccnc(C(C)O)c1", "heat_of_reaction_ev": -0.619}
{"reaction": "C=Cc1ccnc(C(C)=O)c1 + water (O) = CC(=O)c1cc(CCO)ccn1", "heat_of_reaction_ev": -0.323}
{"reaction": "C=Cc1ccnc(C(C)=O)c1 + chlorine (ClCl) = C=Cc1ccnc(C(=O)CCl)c1 + hydrogen chloride (Cl)", "heat_of_reaction_ev": -1.061}
{"reaction": "C=Cc1ccnc(C(C)=O)c1 + 1,3-butadiene (C=CC=C) = CC(=O)c1cc(C2CC=CCC2)ccn1", "heat_of_reaction_ev": -1.654}
{"reaction": "C=Cc1ccnc(C(C)=O)c1 + bromine (BrBr) = CC(=O)c1cc(C(Br)CBr)ccn1", "heat_of_reaction_ev": -1.105}
{"reaction": "[C-]#[N+]CN(C)C = CN(C)CC#N", "heat_of_reaction_ev": -0.847}
{"reaction": "[C-]#[N+]CN(C)C + chlorine (ClCl) = [C-]#[N+]CN(C)CCl + hydrogen chloride (Cl)", "heat_of_reaction_ev": -1.308}
{"reaction": "[C-]#[N+]CN(C)C + chlorine (ClCl) = [C-]#[N+]C(Cl)N(C)C + hydrogen chloride (Cl)", "heat_of_reaction_ev": -1.211}
{"reaction": "O=CCOC(=O)OCCl + hydrogen cyanide (C#N) = N#CC(O)COC(=O)OCCl", "heat_of_reaction_ev": -0.624}
{"reaction": "O=CCOC(=O)OCCl + water (O) = O=CCOC(=O)O + OCCl", "heat_of_reaction_ev": 0.022}
{"reaction": "O=CCOC(=O)OCCl + hydrogen ([H][H]) = O=C(OCCl)OCCO", "heat_of_reaction_ev": -0.893}
{"reaction": "O=CCOC(=O)OCCl + water (O) = O=C(O)OCCl + O=CCO", "heat_of_reaction_ev": 0.020}
{"reaction": "O=CCOC(=O)OCCl + chlorine (ClCl) = O=CC(Cl)OC(=O)OCCl + hydrogen chloride (Cl)", "heat_of_reaction_ev": -1.101}
{"reaction": "O=CCOC(=O)OCCl + chlorine (ClCl) = O=CCOC(=O)OC(Cl)Cl + hydrogen chloride (Cl)", "heat_of_reaction_ev": -1.063}
{"reaction": "O=CCOC(=O)OCCl + hydroxylamine (NO) = O=C(OCCl)OCC=NO + water (O)", "heat_of_reaction_ev": -0.573}
{"reaction": "O=CCOC(=O)OCCl + water (O) = O=C(OCCl)OCC(O)O", "heat_of_reaction_ev": -0.384}
{"reaction": "CC(=O)NN1CCOC(O)C1 + chlorine (ClCl) = O=C(CCl)NN1CCOC(O)C1 + hydrogen chloride (Cl)", "heat_of_reaction_ev": -1.132}
{"reaction": "CC(=O)NN1CCOC(O)C1 = CC(=O)NN1C=COCC1 + water (O)", "heat_of_reaction_ev": 0.573}
{"reaction": "CC(=O)NN1CCOC(O)C1 + chlorine (ClCl) = CC(=O)NN1CCOC(O)C1Cl + hydrogen chloride (Cl)", "heat_of_reaction_ev": -1.389}
{"reaction": "CC(=O)NN1CCOC(O)C1 = CC(=O)NN1CCOC(=O)C1 + hydrogen ([H][H])", "heat_of_reaction_ev": 0.381}
{"reaction": "CC(=O)NN1CCOC(O)C1 + water (O) = acetic acid (CC(=O)O) + NN1CCOC(O)C1", "heat_of_reaction_ev": 0.111}
{"reaction": "CC(=O)NN1CCOC(O)C1 + methane (C) = ethane (CC) + O=CNN1CCOC(O)C1", "heat_of_reaction_ev": 0.393}
{"reaction": "C=Cc1cc(C(C)C)nc(NC(C)=O)n1 + hydrogen chloride (Cl) = CC(=O)Nc1nc(C(C)C)cc(C(C)Cl)n1", "heat_of_reaction_ev": -0.596}
{"reaction": "C=Cc1cc(C(C)C)nc(NC(C)=O)n1 + chlorine (ClCl) = C=Cc1cc(C(C)C)nc(NC(=O)CCl)n1 + hydrogen chloride (Cl)", "heat_of_reaction_ev": -1.049}
{"reaction": "C=Cc1cc(C(C)C)nc(NC(C)=O)n1 + hydrogen ([H][H]) = CCc1cc(C(C)C)nc(NC(C)=O)n1", "heat_of_reaction_ev": -1.246}
{"reaction": "C=Cc1cc(C(C)C)nc(NC(C)=O)n1 + hydrogen bromide (Br) = CC(=O)Nc1nc(C(C)C)cc(C(C)Br)n1", "heat_of_reaction_ev": -0.670}
{"reaction": "C=Cc1cc(C(C)C)nc(NC(C)=O)n1 + hydrogen bromide (Br) = CC(=O)Nc1nc(CCBr)cc(C(C)C)n1", "heat_of_reaction_ev": -0.672}
{"reaction": "C=Cc1cc(C(C)C)nc(NC(C)=O)n1 + water (O) = CC(=O)Nc1nc(C(C)C)cc(C(C)O)n1", "heat_of_reaction_ev": -0.470}
{"reaction": "C=Cc1cc(C(C)C)nc(NC(C)=O)n1 + methane (C) = ethylene (C=C) + CC(=O)Nc1nc(C)cc(C(C)C)n1", "heat_of_reaction_ev": 0.285}
{"reaction": "C=Cc1cc(C(C)C)nc(NC(C)=O)n1 + water (O) = CC(=O)Nc1nc(CCO)cc(C(C)C)n1", "heat_of_reaction_ev": -0.345}
{"reaction": "N#CCCOC(F)(F)F + methane (C) = CCC#N + COC(F)(F)F", "heat_of_reaction_ev": 0.108}
{"reaction": "N#CCCOC(F)(F)F + chlorine (ClCl) = N#CCC(Cl)OC(F)(F)F + hydrogen chloride (Cl)", "heat_of_reaction_ev": -1.176}
{"reaction": "N#CCCOC(F)(F)F + methane (C) = hydrogen cyanide (C#N) + CCCOC(F)(F)F", "heat_of_reaction_ev": 0.290}
{"reaction": "N#CCCOC(F)(F)F + chlorine (ClCl) = N#CC(Cl)COC(F)(F)F + hydrogen chloride (Cl)", "heat_of_reaction_ev": -0.939}
{"reaction": "N#CCCOC(F)(F)F + water (O) = NC(=O)CCOC(F)(F)F", "heat_of_reaction_ev": -0.833}
{"reaction": "C[Si](C)(C)C1NC(=O)C1C(F)(F)F + methane (C) = CC1C(=O)NC1[Si](C)(C)C + fluoroform (FC(F)F)", "heat_of_reaction_ev": 0.264}
{"reaction": "C[Si](C)(C)C1NC(=O)C1C(F)(F)F + chlorine (ClCl) = C[Si](C)(C)C1(Cl)NC(=O)C1C(F)(F)F + hydrogen chloride (Cl)", "heat_of_reaction_ev": -1.285}
{"reaction": "C[Si](C)(C)C1NC(=O)C1C(F)(F)F + chlorine (ClCl) = C[Si](C)(C)C1NC(=O)C1(Cl)C(F)(F)F + hydrogen chloride (Cl)", "heat_of_reaction_ev": -1.038}